# Conformers (calculated, gas phase, atoms numbered as in the SMILES, hydrogens last, machine-learned potential, ±0.1 kcal/mol)

## BrCCCCCBr

conformer: shape | ΔE (kcal/mol)
1: Br1-C2-C3-C4 68°; C2-C3-C4-C5 -178°; C3-C4-C5-C6 -178°; C4-C5-C6-Br7 68° | 0.00
2: Br1-C2-C3-C4 67°; C2-C3-C4-C5 -175°; C3-C4-C5-C6 -55°; C4-C5-C6-Br7 -59° | 0.07
3: Br1-C2-C3-C4 66°; C2-C3-C4-C5 179°; C3-C4-C5-C6 -179°; C4-C5-C6-Br7 -180° | 0.21
4: Br1-C2-C3-C4 -66°; C2-C3-C4-C5 -177°; C3-C4-C5-C6 177°; C4-C5-C6-Br7 66° | 0.35
5: Br1-C2-C3-C4 -180°; C2-C3-C4-C5 -180°; C3-C4-C5-C6 -180°; C4-C5-C6-Br7 -180° | 0.54

## CO[C@@H]1CCC[C@@H](F)C1

1: C1-O2-C3-C4 -77°; O2 on C3 equatorial; F8 on C7 axial | 0.00
2: C1-O2-C3-C4 -77°; O2 on C3 axial; F8 on C7 equatorial | 0.01
3: C1-O2-C3-C4 56°; O2 on C3 equatorial; F8 on C7 axial | 2.35
4: C1-O2-C3-C4 -160° | 5.77
5: C1-O2-C3-C4 54°; O2 on C3 axial; F8 on C7 equatorial | 6.23

## CO[C@@H]1CCC[C@H](F)C1

1: C1-O2-C3-C4 -165°; O2 on C3 equatorial; F8 on C7 equatorial | 0.00
2: C1-O2-C3-C4 67°; O2 on C3 equatorial; F8 on C7 equatorial | 1.94
3: C1-O2-C3-C4 -76° | 5.34
4: C1-O2-C3-C4 -162° | 5.55
5: C1-O2-C3-C4 -65° | 6.22

## NC(=O)CNS(=O)(=O)C[N+](=O)[O-]

1: H13-N1-C2-O3 10°; N1-C2-C4-N5 176°; C2-C4-N5-S6 -95°; C4-N5-S6-O7 -48°; N5-S6-C9-N10 -92° | 0.00
2: H13-N1-C2-O3 4°; N1-C2-C4-N5 -174°; C2-C4-N5-S6 -83°; C4-N5-S6-O7 -23°; N5-S6-C9-N10 69°; hydrogen bond N5-H···O12 2.26 Å | 0.47
3: H13-N1-C2-O3 -4°; N1-C2-C4-N5 171°; C2-C4-N5-S6 84°; C4-N5-S6-O7 23°; N5-S6-C9-N10 -67°; hydrogen bond N5-H···O11 2.26 Å | 0.48
4: H13-N1-C2-O3 -173°; N1-C2-C4-N5 17°; C2-C4-N5-S6 -143°; C4-N5-S6-O7 47°; N5-S6-C9-N10 -67° | 1.87
5: H13-N1-C2-O3 171°; N1-C2-C4-N5 77°; C2-C4-N5-S6 -93°; C4-N5-S6-O7 13°; N5-S6-C9-N10 73°; hydrogen bond N1-H···O7 2.17 Å | 2.85

## CC(=O)N/C=C/CN(C)C

1: C1-C2-N4-C5 -178°; C2-N4-C5-C6 179°; C5-C6-C7-N8 123°; C6-C7-N8-C9 -68° | 0.00
2: C1-C2-N4-C5 0°; C2-N4-C5-C6 -179°; C5-C6-C7-N8 122°; C6-C7-N8-C9 -67° | 1.41
3: C1-C2-N4-C5 -178°; C2-N4-C5-C6 -180°; C5-C6-C7-N8 112°; C6-C7-N8-C9 64° | 1.47
4: C1-C2-N4-C5 -179°; C2-N4-C5-C6 175°; C5-C6-C7-N8 16°; C6-C7-N8-C9 75° | 1.54
5: C1-C2-N4-C5 -179°; C2-N4-C5-C6 177°; C5-C6-C7-N8 -110°; C6-C7-N8-C9 -63° | 1.87

## COc1cc(N)c(C(C)=O)c2ccnnc12

1: C1-O2-C3-C4 -1°; C4-C5-N6-H21 8°; C5-C7-C8-C9 155°; hydrogen bond N6-H···O10 1.81 Å | 0.00
2: C1-O2-C3-C4 145°; C4-C5-N6-H21 -5°; C5-C7-C8-C9 -154°; hydrogen bond N6-H···O10 1.82 Å | 1.57
3: C1-O2-C3-C4 -140°; C4-C5-N6-H21 179°; C5-C7-C8-C9 -153°; hydrogen bond N6-H···O10 1.83 Å | 1.77
4: C1-O2-C3-C4 0°; C4-C5-N6-H21 -155°; C5-C7-C8-C9 40° | 4.87